Bond dissociation enthalpy by substituent (computed, gas phase, 298.15 K, from a machine-learned potential, ±0.5 kcal/mol)

substituent    molecule                       product                                bond dissociation enthalpy (kcal/mol)
phenyl         CS(=O)(=O)c1ccc(-c2ccccc2)nn1  CS(=O)(=O)c1c[c]c(-c2ccccc2)nn1 + [H]  110.7
tert-butyl     CC(C)(C)c1ccc(S(C)(=O)=O)nn1   CC(C)(C)c1[c]cc(S(C)(=O)=O)nn1 + [H]   110.8
vinyl          C=Cc1ccc(S(C)(=O)=O)nn1        C=Cc1[c]cc(S(C)(=O)=O)nn1 + [H]        111.1
isopropyl      CC(C)c1ccc(S(C)(=O)=O)nn1      CC(C)c1[c]cc(S(C)(=O)=O)nn1 + [H]      111.3
ethyl          CCc1ccc(S(C)(=O)=O)nn1         CCc1[c]cc(S(C)(=O)=O)nn1 + [H]         111.7
cyclopropyl    CS(=O)(=O)c1ccc(C2CC2)nn1      CS(=O)(=O)c1c[c]c(C2CC2)nn1 + [H]      112.0
H              CS(=O)(=O)c1cccnn1             CS(=O)(=O)c1c[c]cnn1 + [H]             112.1
hydroxymethyl  CS(=O)(=O)c1ccc(CO)nn1         CS(=O)(=O)c1c[c]c(CO)nn1 + [H]         112.3
methylthio     CSc1ccc(S(C)(=O)=O)nn1         CSc1[c]cc(S(C)(=O)=O)nn1 + [H]         112.4
acetamido      CC(=O)Nc1ccc(S(C)(=O)=O)nn1    CC(=O)Nc1[c]cc(S(C)(=O)=O)nn1 + [H]    113.3
methoxy        COc1ccc(S(C)(=O)=O)nn1         COc1[c]cc(S(C)(=O)=O)nn1 + [H]         113.7
formyl         CS(=O)(=O)c1ccc(C=O)nn1        CS(=O)(=O)c1c[c]c(C=O)nn1 + [H]        114.5

substituent      molecule                  product                            bond dissociation enthalpy (kcal/mol)
dimethylamino    CN(C)N1CCC(Br)CC1         CN(C)N1C[CH]C(Br)CC1 + [H]         96.9
vinyl            C=CN1CCC(Br)CC1           C=CN1C[CH]C(Br)CC1 + [H]           97.0
methylthio       CSN1CCC(Br)CC1            CSN1C[CH]C(Br)CC1 + [H]            97.1
amino            NN1CCC(Br)CC1             NN1C[CH]C(Br)CC1 + [H]             97.2
fluoro           FN1CCC(Br)CC1             FN1C[CH]C(Br)CC1 + [H]             97.3
methyl           CN1CCC(Br)CC1             CN1C[CH]C(Br)CC1 + [H]             97.4
acetyl           CC(=O)N1CCC(Br)CC1        CC(=O)N1C[CH]C(Br)CC1 + [H]        97.4
formyl           O=CN1CCC(Br)CC1           O=CN1C[CH]C(Br)CC1 + [H]           97.4
methoxycarbonyl  COC(=O)N1CCC(Br)CC1       COC(=O)N1C[CH]C(Br)CC1 + [H]       97.4
phenyl           BrC1CCN(c2ccccc2)CC1      BrC1[CH]CN(c2ccccc2)CC1 + [H]      97.5
nitro            O=[N+]([O-])N1CCC(Br)CC1  O=[N+]([O-])N1C[CH]C(Br)CC1 + [H]  97.9
mercapto         SN1CCC(Br)CC1             SN1C[CH]C(Br)CC1 + [H]             98.6